# Heats of reaction, computed (gas phase, 298.15 K, ±0.9 kcal/mol)

reaction	type	reaction enthalpy (kcal/mol)	ΔG (kcal/mol)
COC(=O)C1CC1NO + chlorine, ClCl → COC(=O)C1CC1(Cl)NO + hydrogen chloride, Cl	chlorination of a saturated carbon	-28.6	-28.0
COC(=O)C1CCC(C#N)(NS(=O)(=O)c2cc(O)ncn2)C1 + chlorine, ClCl → COC(=O)C1CCC(C#N)(NS(=O)(=O)c2ncnc(O)c2Cl)C1 + hydrogen chloride, Cl	chlorination of the aromatic ring	-20.4	-19.5
COC(=O)C1CCC(COc2onc3c2CCC3)C(N(C)C)C1 + methane, C → CC1CCC(COc2onc3c2CCC3)C(N(C)C)C1 + methyl formate, COC=O	exchange of groups with methane	8.2	6.2
COC(=O)C1CCC(F)OC1 + methane, C → CC1CCC(F)OC1 + methyl formate, COC=O	exchange of groups with methane	8.0	5.8
COC(=O)C1CCC(N)NC1 + water, O → methanol, CO + NC1CCC(C(=O)O)CN1	hydrolysis of the C(=O)-O bond	5.0	3.8
COC(=O)C1CCC(NS(=O)(=O)C2CSc3c(C)coc3C2)CC1 + water, O → methanol, CO + Cc1coc2c1SCC(S(=O)(=O)NC1CCC(C(=O)O)CC1)C2	hydrolysis of the C(=O)-O bond	5.2	3.6